## Binding of pairs of molecules, calculated (gas phase, best geometry found, against the relaxed molecules far apart, ±0.004 eV)

pair	binding energy (eV)
S with Cc1ccccc1	0.149
O with COC=O	0.244
C1CCC1 with COC=O	0.098
CO[SiH2]C1CC1 with CF	0.120